**Geometry and vibrations of COc1ccc(CC(=O)OCC(C)=O)cc1, C12H14O4 (calculated, gas phase, Å, at the energy minimum)**

30
C12H14O4
H 0.4550 0.0363 -2.0268
C 0.1279 1.9531 1.1324
O 0.8233 -2.5623 -0.7882
H 2.8717 -1.0611 1.2273
C 0.6375 -2.8520 -2.1743
H 1.5989 -2.9691 -2.6704
C -1.1509 1.5878 1.5427
H -1.1006 0.1051 -2.8926
H -0.6926 -1.7543 1.8374
C 1.8717 -1.7690 -0.4888
C 0.8314 -0.3673 1.2320
H -2.4358 -0.0169 2.1244
H 0.3773 2.9831 0.9311
O -2.1787 2.4567 1.7231
H -1.6139 3.9831 0.4346
H 2.0953 1.2593 0.6508
C -1.9150 3.8235 1.4712
C 1.1055 0.9704 0.9802
O -0.5019 -2.0469 -4.0567
C -0.4568 -0.7161 1.6446
H 0.0864 -3.7869 -2.2167
H -2.8454 4.3468 1.6622
H -1.1391 4.2042 2.1375
H 1.6616 -2.3193 1.5604
C -0.1595 -1.7929 -2.9248
O 2.6491 -1.3522 -1.3073
C -0.4736 -0.4948 -2.2409
C -1.4387 0.2458 1.8018
C 1.8785 -1.4253 0.9789
H -0.9683 -0.6688 -1.2851

Frequencies (harmonic, cm-1): 20, 26, 33, 43, 75, 88, 110, 166, 190, 214, 257, 279, 286, 326, 352, 395, 423, 428, 458, 502, 509, 532, 540, 644, 663, 710, 735, 783, 803, 823, 833, 847, 878, 908, 952, 967, 976, 1007, 1032, 1074, 1081, 1104, 1126, 1157, 1183, 1197, 1213, 1226, 1255, 1280, 1293, 1311, 1326, 1336, 1354, 1381, 1394, 1456, 1458, 1472, 1480, 1481, 1483, 1507, 1518, 1555, 1630, 1663, 1778, 1797, 3023, 3044, 3080, 3089, 3092, 3115, 3145, 3156, 3161, 3166, 3178, 3182, 3207, 3222
Zero-point energy: 635.5 kJ/mol
Entropy at 298.15 K (vibrations below 60 cm^-1 counted as 60): 533.2 J/(mol K)
Rotational constants (GHz): 0.865, 0.305, 0.261